# Enthalpies of homolysis of [SiH3]c1ccco1 (computed, gas phase, 298.15 K, ±0.4 kcal/mol)

| bond | radicals formed | enthalpy of homolysis (kcal/mol) |
| --- | --- | --- |
| C-H | [SiH3]c1c[c]co1 + [H] | 119.9 |
| C-H | [SiH3]c1[c]cco1 + [H] | 119.4 |
| C-H | [SiH3]c1cc[c]o1 + [H] | 119.4 |
| C-Si | [SiH3] + [c]1ccco1 | 107.2 |
| Si-H | [SiH2]c1ccco1 + [H] | 90.5 |